Bonds broken and formed, calculated (isolated molecules, 298.15 K, bond dissociation enthalpies in kcal/mol, machine-learned potential, ±0.5 kcal/mol)

COC(=O)C1C=CNC=C1 + hydrogen chloride (Cl) -> ClC1C=CNC=C1 + methyl formate (COC=O); broken C-C in COC(=O)C1C=CNC=C1 64.2, Cl-H in hydrogen chloride (Cl) 103.0; formed C-Cl in ClC1C=CNC=C1 61.4, C-H in methyl formate (COC=O) 99.4; ΔH 167.2 - 160.8 = 6.4 kcal/mol